## Exchange of bromine for amino with N by substituent (computed, gas phase, 298.15 K, machine-learned potential, ±0.03 eV)

| substituent | molecule | product | reaction enthalpy (eV) |
| --- | --- | --- | --- |
| phenyl | BrC(Cc1ccccc1)c1ccco1 | NC(Cc1ccccc1)c1ccco1 + Br | 0.158 |
| carboxy | O=C(O)CC(Br)c1ccco1 | NC(CC(=O)O)c1ccco1 + Br | 0.092 |
| hydroxy | OCC(Br)c1ccco1 | NC(CO)c1ccco1 + Br | 0.123 |
| cyclobutyl | BrC(CC1CCC1)c1ccco1 | NC(CC1CCC1)c1ccco1 + Br | 0.190 |
| propargyl | C#CCCC(Br)c1ccco1 | C#CCCC(N)c1ccco1 + Br | 0.176 |